Computed electron affinities of radicals (gas phase, 298.15 K, ±0.02 eV):

| radical | anion | electron affinity (eV) |
| --- | --- | --- |
| CC(C)CC[CH]C=O | CC(C)CC[CH-]C=O | 1.784 |
| CC#C[CH]C(=O)N(C)CF | CC#C[CH-]C(=O)N(C)CF | 1.963 |
| [CH2]S(=O)(=O)CC1CN(CCO)C1 | [CH2-]S(=O)(=O)CC1CN(CCO)C1 | 2.478 |
| CS(=O)(=O)[CH]C1CN(CCO)C1 | CS(=O)(=O)[CH-]C1CN(CCO)C1 | 2.268 |
| CS(=O)(=O)CC1CN(CC[O])C1 | CS(=O)(=O)CC1CN(CC[O-])C1 | 2.311 |
| [C]#CCC=CC(=O)CC#C | [C-]#CCC=CC(=O)CC#C | 3.310 |
| C#C[CH]C(=O)C=CCC#C | C#C[CH-]C(=O)C=CCC#C | 2.309 |
| [C]#CCC(=O)C=CCC#C | [C-]#CCC(=O)C=CCC#C | 3.322 |